# Conformers of O/N=C/[C@H]1CC[C@H]1OC[C@H]1CC[C@@H](OC(F)(F)F)CO1 (computed, gas phase, atoms numbered as in the SMILES, hydrogens last, machine-learned potential, ±0.4 kJ/mol)

| conformer | shape | energy above the lowest (kJ/mol) |
| --- | --- | --- |
| 1 | H21-O1-N2-C3 -179°; N2-C3-C4-C5 5°; C6-C7-O8-C9 -177°; C7-O8-C9-C10 -177°; O8-C9-C10-C11 63°; C9 on C10 equatorial; O14 on C13 axial | 0.00 |
| 2 | H21-O1-N2-C3 -179°; N2-C3-C4-C5 148°; C6-C7-O8-C9 179°; C7-O8-C9-C10 -175°; O8-C9-C10-C11 -49°; C9 on C10 axial; O14 on C13 equatorial | 2.30 |
| 3 | H21-O1-N2-C3 -179°; N2-C3-C4-C5 10°; C6-C7-O8-C9 -71°; C7-O8-C9-C10 -179°; O8-C9-C10-C11 -51°; C9 on C10 equatorial; O14 on C13 axial | 5.95 |
| 4 | H21-O1-N2-C3 -178°; N2-C3-C4-C5 129°; C6-C7-O8-C9 -66°; C7-O8-C9-C10 -66°; O8-C9-C10-C11 -178°; C9 on C10 equatorial; O14 on C13 axial | 14.03 |
| 5 | H21-O1-N2-C3 -179°; N2-C3-C4-C5 -1°; C6-C7-O8-C9 -179°; C7-O8-C9-C10 -177°; O8-C9-C10-C11 57° | 19.04 |